Bonds broken and formed, calculated (isolated molecules, 298.15 K, bond dissociation enthalpies in kcal/mol, ±0.5 kcal/mol)

O=P(O)(O)OC(CO)CO + hydrogen bromide, Br → OCBr + O=P(O)(O)OCCO
Broken: C-C in O=P(O)(O)OC(CO)CO 93.6, Br-H in hydrogen bromide, Br 87.2
Formed: C-Br in OCBr 68.7, C-H in O=P(O)(O)OCCO 99.7
ΔH = 180.8 - 168.4 = 12.4 kcal/mol

C=CC(CN)NC=CP(C)C + hydrogen sulfide, S → NCS + C=CCNC=CP(C)C
Broken: C-C in C=CC(CN)NC=CP(C)C 61.9, S-H in hydrogen sulfide, S 90.9
Formed: C-S in NCS 69.1, C-H in C=CCNC=CP(C)C 77.5
ΔH = 152.8 - 146.6 = 6.2 kcal/mol